Calculated vibrations (isolated molecules, harmonic)

COc1n[nH]cc1O, C4H6N2O2:

Vibrational wavenumbers, cm⁻¹: 86, 182, 193, 256, 266, 293, 321, 399, 571, 630, 636, 706, 782, 783, 935, 1056, 1070, 1182, 1188, 1203, 1245, 1284, 1357, 1461, 1472, 1495, 1507, 1514, 1592, 1678, 3049, 3124, 3169, 3282, 3720, 3835
Zero-point energy: 284.2 kJ/mol
Entropy at 298.15 K (vibrations below 60 cm^-1 counted as 60): 359.9 J/(mol K)
Rotational constants (GHz): 3.390, 2.010, 1.272

COc1n[nH]nc1S[C@@]1([N+](=O)[O-])COc2c1nnn2/C=N/O, C8H8N8O5S:

Vibrational wavenumbers, cm⁻¹: 11, 21, 41, 49, 64, 81, 93, 95, 110, 132, 145, 170, 186, 220, 253, 260, 294, 302, 342, 360, 379, 383, 405, 407, 439, 454, 476, 495, 543, 559, 630, 661, 702, 706, 724, 731, 754, 764, 788, 873, 907, 917, 932, 978, 978, 1000, 1021, 1050, 1070, 1074, 1165, 1170, 1184, 1192, 1223, 1252, 1263, 1270, 1295, 1319, 1335, 1371, 1395, 1412, 1433, 1464, 1466, 1487, 1499, 1505, 1520, 1598, 1600, 1620, 1652, 1713, 3051, 3107, 3130, 3181, 3182, 3198, 3681, 3843
Zero-point energy: 525.2 kJ/mol
Entropy at 298.15 K (vibrations below 60 cm^-1 counted as 60): 615.8 J/(mol K)
Rotational constants (GHz): 0.326, 0.259, 0.192

COc1nc(B(O)O)n([C@@H](O)c2ccccc2)n1, C10H12BN3O4:

Vibrational wavenumbers, cm⁻¹: 23, 26, 55, 78, 80, 118, 126, 160, 165, 190, 234, 255, 268, 316, 344, 388, 407, 434, 462, 507, 527, 559, 576, 618, 626, 635, 662, 664, 704, 709, 738, 760, 773, 852, 860, 862, 940, 990, 1008, 1019, 1021, 1031, 1049, 1056, 1089, 1114, 1117, 1132, 1174, 1189, 1198, 1226, 1231, 1258, 1276, 1326, 1341, 1363, 1372, 1403, 1446, 1457, 1470, 1486, 1491, 1497, 1511, 1538, 1553, 1582, 1640, 1660, 3050, 3063, 3126, 3170, 3174, 3184, 3195, 3206, 3219, 3782, 3794, 3850
Zero-point energy: 609.1 kJ/mol
Entropy at 298.15 K (vibrations below 60 cm^-1 counted as 60): 540.1 J/(mol K)
Rotational constants (GHz): 0.585, 0.313, 0.227

COc1nc(Br)c(S[C@@H]2CCCN2)cc1/N=N/c1nnon1, C11H12BrN7O2S:

Vibrational wavenumbers, cm⁻¹: 17, 20, 24, 32, 38, 53, 61, 84, 101, 138, 146, 154, 166, 180, 209, 217, 221, 254, 268, 345, 359, 397, 401, 429, 464, 497, 515, 585, 587, 632, 641, 642, 658, 676, 683, 735, 750, 773, 788, 802, 852, 900, 919, 925, 950, 955, 967, 979, 990, 1037, 1052, 1081, 1097, 1103, 1140, 1164, 1183, 1189, 1205, 1214, 1240, 1253, 1264, 1273, 1299, 1312, 1314, 1321, 1333, 1387, 1388, 1426, 1452, 1486, 1493, 1497, 1503, 1505, 1508, 1509, 1528, 1555, 1587, 1613, 3009, 3065, 3071, 3083, 3102, 3108, 3116, 3136, 3148, 3183, 3210, 3542
Zero-point energy: 642.8 kJ/mol
Entropy at 298.15 K (vibrations below 60 cm^-1 counted as 60): 644.1 J/(mol K)
Rotational constants (GHz): 0.280, 0.123, 0.090

COc1nc(Br)ncc1/N=C/c1cccc2nnoc12, C12H8BrN5O2:

Vibrational wavenumbers, cm⁻¹: 8, 32, 46, 69, 125, 148, 151, 164, 172, 178, 202, 229, 238, 292, 310, 342, 380, 403, 440, 471, 516, 547, 556, 577, 580, 594, 650, 661, 683, 690, 765, 766, 796, 816, 852, 877, 936, 943, 969, 976, 994, 1005, 1040, 1048, 1080, 1171, 1183, 1187, 1214, 1240, 1261, 1277, 1279, 1294, 1320, 1362, 1370, 1418, 1431, 1452, 1495, 1496, 1504, 1510, 1529, 1573, 1606, 1636, 1658, 1667, 3069, 3157, 3159, 3182, 3196, 3199, 3212, 3226
Zero-point energy: 507.5 kJ/mol
Entropy at 298.15 K (vibrations below 60 cm^-1 counted as 60): 552.8 J/(mol K)
Rotational constants (GHz): 0.865, 0.095, 0.085

COc1nc(Br)ncc1/N=C\c1cccc2nnoc12, C12H8BrN5O2:

Vibrational wavenumbers, cm⁻¹: 14, 27, 39, 88, 103, 117, 148, 156, 170, 214, 223, 233, 279, 304, 323, 339, 408, 435, 441, 479, 524, 539, 564, 575, 581, 619, 653, 661, 676, 686, 764, 776, 786, 808, 850, 870, 921, 932, 950, 966, 975, 995, 1044, 1052, 1080, 1157, 1182, 1183, 1208, 1233, 1262, 1268, 1285, 1298, 1332, 1359, 1369, 1418, 1437, 1452, 1493, 1495, 1505, 1514, 1529, 1583, 1611, 1640, 1657, 1691, 3064, 3132, 3149, 3180, 3191, 3198, 3211, 3226
Zero-point energy: 507.8 kJ/mol
Entropy at 298.15 K (vibrations below 60 cm^-1 counted as 60): 547.8 J/(mol K)
Rotational constants (GHz): 0.635, 0.140, 0.133